Relaxed molecules: calculated positions (Å); atoms in the order of the SMILES, hydrogens last

| atom | x (Å) | y (Å) | z (Å) |
| --- | --- | --- | --- |
| C1 | 1.551 | 0.028 | 0.004 |
| N2 | 0.144 | -0.086 | 0.326 |
| C3 | -0.424 | -1.289 | 0.577 |
| O4 | -1.626 | -1.487 | 0.566 |
| C5 | -0.758 | 0.978 | -0.059 |
| O6 | -1.303 | 0.790 | -1.339 |
| H7 | 1.697 | 0.164 | -1.068 |
| H8 | 2.064 | -0.879 | 0.314 |
| H9 | 1.993 | 0.871 | 0.532 |
| H10 | 0.304 | -2.081 | 0.803 |
| H11 | -0.194 | 1.907 | -0.086 |
| H12 | -1.541 | 1.037 | 0.693 |
| H13 | -1.909 | 0.047 | -1.261 |

Bonds of each atom but hydrogen, with their lengths:
C1: N2 1.448, H7 1.090, H8 1.087, H9 1.088
N2: C1 1.448, C3 1.354, C5 1.447
C3: N2 1.354, O4 1.218, H10 1.099
O4: C3 1.218
C5: N2 1.447, O6 1.404, H11 1.087, H12 1.087
O6: C5 1.404, H13 0.962

Double bond: C3=O4

SMILES: CN(C=O)CO

| atom | x (Å) | y (Å) | z (Å) |
| --- | --- | --- | --- |
| N1 | 0.303 | 1.404 | -2.051 |
| C2 | 0.120 | 1.404 | -0.717 |
| O3 | -0.810 | 2.000 | -0.183 |
| C4 | 1.126 | 0.608 | 0.085 |
| C5 | 0.541 | -0.716 | 0.611 |
| C6 | -0.479 | -0.550 | 1.738 |
| O7 | -1.751 | -0.092 | 1.302 |
| C8 | 0.061 | -1.529 | -0.593 |
| O9 | 0.842 | -1.942 | -1.412 |
| O10 | -1.252 | -1.715 | -0.721 |
| H11 | 0.956 | 0.771 | -2.474 |
| H12 | -0.412 | 1.817 | -2.623 |
| H13 | 1.435 | 1.225 | 0.928 |
| H14 | 2.002 | 0.379 | -0.521 |
| H15 | 1.380 | -1.279 | 1.022 |
| H16 | -0.068 | 0.123 | 2.494 |
| H17 | -0.657 | -1.516 | 2.208 |
| H18 | -1.626 | 0.801 | 0.935 |
| H19 | -1.715 | -1.194 | -0.030 |

Bonds of each atom but hydrogen, with their lengths:
N1: C2 1.346, H11 1.003, H12 1.004
C2: N1 1.346, O3 1.227, C4 1.513
O3: C2 1.227
C4: C2 1.513, C5 1.540, H13 1.089, H14 1.090
C5: C4 1.540, C6 1.529, C8 1.530, H15 1.091
C6: C5 1.529, O7 1.421, H16 1.092, H17 1.089
O7: C6 1.421, H18 0.974
C8: C5 1.530, O9 1.205, O10 1.332
O9: C8 1.205
O10: C8 1.332, H19 0.981

Double bonds: C2=O3, C8=O9

SMILES: NC(=O)C[C@@H](CO)C(=O)O

| atom | x (Å) | y (Å) | z (Å) |
| --- | --- | --- | --- |
| C1 | -1.071 | -0.418 | 1.484 |
| O2 | 0.176 | -1.092 | 1.469 |
| C3 | 1.008 | -0.708 | 0.470 |
| C4 | 0.756 | 0.194 | -0.452 |
| C5 | 0.590 | 1.095 | -1.388 |
| O6 | 0.055 | 0.872 | -2.627 |
| H7 | -1.628 | -0.826 | 2.321 |
| H8 | -1.611 | -0.592 | 0.552 |
| H9 | -0.927 | 0.655 | 1.612 |
| H10 | 1.943 | -1.250 | 0.515 |
| H11 | 0.858 | 2.134 | -1.263 |
| H12 | -0.149 | -0.065 | -2.695 |

Bonds of each atom but hydrogen, with their lengths:
C1: O2 1.418, H7 1.085, H8 1.091, H9 1.090
O2: C1 1.418, C3 1.356
C3: O2 1.356, C4 1.314, H10 1.082
C4: C3 1.314, C5 1.310
C5: C4 1.310, O6 1.368, H11 1.080
O6: C5 1.368, H12 0.961

Double bonds: C3=C4, C4=C5

SMILES: COC=C=CO

| atom | x (Å) | y (Å) | z (Å) |
| --- | --- | --- | --- |
| N1 | -2.352 | 1.195 | 1.081 |
| C2 | -1.305 | 0.731 | 0.929 |
| C3 | -0.007 | 0.071 | 0.786 |
| C4 | -0.114 | -1.267 | 0.079 |
| N5 | -0.590 | -1.112 | -1.334 |
| O6 | -0.636 | 0.015 | -1.800 |
| O7 | -0.881 | -2.141 | -1.914 |
| C8 | 1.071 | 0.932 | 0.137 |
| O9 | 2.080 | 0.459 | -0.307 |
| O10 | 0.792 | 2.231 | 0.192 |
| H11 | 0.361 | -0.141 | 1.795 |
| H12 | -0.818 | -1.936 | 0.562 |
| H13 | 0.864 | -1.736 | 0.009 |
| H14 | 1.532 | 2.700 | -0.216 |

Bonds of each atom but hydrogen, with their lengths:
N1: C2 1.155
C2: N1 1.155, C3 1.463
C3: C2 1.463, C4 1.517, C8 1.525, H11 1.095
C4: C3 1.517, N5 1.499, H12 1.085, H13 1.087
N5: C4 1.499, O6 1.220, O7 1.217
O6: N5 1.220
O7: N5 1.217
C8: C3 1.525, O9 1.200, O10 1.330
O9: C8 1.200
O10: C8 1.330, H14 0.966

Double bonds: N5=O6, C8=O9
Triple bond: N1#C2

SMILES: N#C[C@@H](C[N+](=O)[O-])C(=O)O